Calculated tautomeric equilibria (isolated molecules, 298.15 K, machine-learned potential, ±2 kJ/mol)

tautomer A	tautomer B	ΔH (A to B) (kJ/mol)	ΔG (A to B) (kJ/mol)	B at equilibrium (%)
CN(C)C1CC(C#N)OC1=O	CN(C)C1=C(O)OC(C#N)C1	88.0	86.1	<1